**Computed conformers (isolated molecules, atoms numbered as in the SMILES, hydrogens last, machine-learned potential, ±0.4 kJ/mol)**

**CP(C)[C@]12CCCC[C@@H]1[C@H]([Si](C)(C)C)OC2**

conformer	shape	energy above the lowest (kJ/mol)
1	C1-P2-C4-C5 -42°; C9-C10-Si11-C12 78°; P2 on C4 axial; C16 on C4 equatorial; C10 on C9 equatorial	0.00
2	C1-P2-C4-C5 -75°; C9-C10-Si11-C12 -32°; P2 on C4 axial; C16 on C4 equatorial; C10 on C9 equatorial	11.57
3	C1-P2-C4-C5 -22°; C9-C10-Si11-C12 -61°	18.97

**C=CCCC(=S)OCc1ccco1**

conformer	shape	energy above the lowest (kJ/mol)
1	C1-C2-C3-C4 -116°; C2-C3-C4-C5 59°; C3-C4-C5-S6 -119°; C4-C5-O7-C8 -174°; C5-O7-C8-C9 86°	0.00
2	C1-C2-C3-C4 -120°; C2-C3-C4-C5 59°; C3-C4-C5-S6 -121°; C4-C5-O7-C8 179°; C5-O7-C8-C9 -87°	4.66
3	C1-C2-C3-C4 -116°; C2-C3-C4-C5 -176°; C3-C4-C5-S6 -104°; C4-C5-O7-C8 -177°; C5-O7-C8-C9 179°	4.91
4	C1-C2-C3-C4 -4°; C2-C3-C4-C5 -68°; C3-C4-C5-S6 -50°; C4-C5-O7-C8 -179°; C5-O7-C8-C9 177°	5.26
5	C1-C2-C3-C4 118°; C2-C3-C4-C5 178°; C3-C4-C5-S6 -102°; C4-C5-O7-C8 180°; C5-O7-C8-C9 -87°	5.51